# Calculated torsional energies (gas phase, the rest relaxed at each angle, atoms numbered as in the SMILES, hydrogens last, from a machine-learned potential, ±0.4 kJ/mol)

## O=[N+]([O-])CBr

O1-N2-C4-Br5 angle (degrees): torsional energy (kJ/mol)
0: 0.0
15: 0.1
30: 0.4
45: 0.6
60: 0.6
75: 0.3
90: 0.2
105: 0.3
120: 0.6
135: 0.7
150: 0.5
165: 0.1
180: 0.0
195: 0.1
210: 0.5
225: 0.7
240: 0.6
255: 0.3
270: 0.2
285: 0.3
300: 0.6
315: 0.6
330: 0.4
345: 0.1

## C[C@@H]([SiH3])C=O

C1-C2-C4-O5 angle (degrees): torsional energy (kJ/mol)
0: 1.7
15: 6.5
30: 13.0
45: 18.1
60: 19.8
75: 17.9
90: 14.1
105: 10.0
120: 6.6
135: 4.6
150: 4.2
165: 5.4
180: 7.5
195: 8.5
210: 8.1
225: 7.8
240: 8.2
255: 9.1
270: 10.4
285: 10.7
300: 8.7
315: 5.0
330: 1.5
345: 0.0